**Electron affinities of radicals, calculated (gas phase, 298.15 K, from a machine-learned potential, ±0.7 kcal/mol)**

radical	anion	electron affinity (kcal/mol)
CSC1OCC[C](C(=O)c2nccc(NC=O)n2)S1	CSC1OCC[C-](C(=O)c2nccc(NC=O)n2)S1	53.2